**Calculated conformers (gas phase, atoms numbered as in the SMILES, hydrogens last, from a machine-learned potential, ±0.1 kcal/mol)**

NN[C@H]1CC[C@H](CO[C@@H]2CCCS[C@@H]2O)S[C@H]1N:

conformer: shape, energy above the lowest (kcal/mol)
1: H19-N1-N2-C3 87°; N1-N2-C3-C4 80°; C5-C6-C7-O8 -171°; C6-C7-O8-C9 -57°; C7-O8-C9-C10 -70°; N2 on C3 equatorial; C7 on C6 equatorial; N18 on C17 axial; O8 on C9 equatorial; O15 on C14 axial; hydrogen bond O15-H···O8 2.22 Å, 0.00
2: H19-N1-N2-C3 -77°; N1-N2-C3-C4 -27°; C5-C6-C7-O8 178°; C6-C7-O8-C9 -177°; C7-O8-C9-C10 -72°; N2 on C3 equatorial; C7 on C6 equatorial; N18 on C17 axial; O8 on C9 equatorial; O15 on C14 axial; hydrogen bond O15-H···O8 2.19 Å, 1.32
3: H19-N1-N2-C3 107°; N1-N2-C3-C4 -44°; C5-C6-C7-O8 175°; C6-C7-O8-C9 167°; C7-O8-C9-C10 -164°; N2 on C3 equatorial; C7 on C6 equatorial; N18 on C17 axial; O8 on C9 equatorial; O15 on C14 axial; hydrogen bond O15-H···O8 2.18 Å, 2.28
4: H19-N1-N2-C3 90°; N1-N2-C3-C4 -48°; C5-C6-C7-O8 170°; C6-C7-O8-C9 160°; C7-O8-C9-C10 -177°; N2 on C3 equatorial; C7 on C6 equatorial; N18 on C17 axial; O8 on C9 equatorial; O15 on C14 axial, 2.74
5: H19-N1-N2-C3 30°; N1-N2-C3-C4 67°; C5-C6-C7-O8 -171°; C6-C7-O8-C9 -59°; C7-O8-C9-C10 -63°, 3.03

COC(=O)/C=C(/c1ccc(N)cc1)C1CC1:

1: C1-O2-C3-O4 0°; O2-C3-C5-C6 -178°; C5-C6-C7-C8 -70°; C9-C10-N11-H23 27°; C5-C6-C14-C15 132°, 0.00
2: C1-O2-C3-O4 0°; O2-C3-C5-C6 -179°; C5-C6-C7-C8 73°; C9-C10-N11-H23 156°; C5-C6-C14-C15 -136°, 0.03
3: C1-O2-C3-O4 -1°; O2-C3-C5-C6 -6°; C5-C6-C7-C8 -136°; C9-C10-N11-H23 26°; C5-C6-C14-C15 -158°, 2.28

COC(=O)/C=C(\c1ccc(N)cc1)C1CC1:

1: C1-O2-C3-O4 -5°; O2-C3-C5-C6 -42°; C5-C6-C7-C8 -42°; C9-C10-N11-H23 27°; C5-C6-C14-C15 -16°, 0.00
2: C1-O2-C3-O4 0°; O2-C3-C5-C6 180°; C5-C6-C7-C8 -58°; C9-C10-N11-H23 156°; C5-C6-C14-C15 16°, 0.72
3: C1-O2-C3-O4 0°; O2-C3-C5-C6 -179°; C5-C6-C7-C8 -125°; C9-C10-N11-H23 -157°; C5-C6-C14-C15 -12°, 0.94
4: C1-O2-C3-O4 -3°; O2-C3-C5-C6 -28°; C5-C6-C7-C8 122°; C9-C10-N11-H23 156°; C5-C6-C14-C15 89°, 1.30

CCO[C@H]1CC[C@]2(F)C[C@](C)(NC(C)=O)CC[C@@H]12:

1: C1-C2-O3-C4 80°; C2-O3-C4-C5 76°; C9-C10-N12-C13 -60°; C10-N12-C13-C14 -178°; C6 on C7 equatorial; F8 on C7 axial; C11 on C10 axial; N12 on C10 equatorial; C4 on C18 equatorial, 0.00
2: C1-C2-O3-C4 -71°; C2-O3-C4-C5 95°; C9-C10-N12-C13 -61°; C10-N12-C13-C14 -177°; C6 on C7 equatorial; F8 on C7 axial; C11 on C10 axial; N12 on C10 equatorial; C4 on C18 equatorial, 0.22
3: C1-C2-O3-C4 -84°; C2-O3-C4-C5 147°; C9-C10-N12-C13 -61°; C10-N12-C13-C14 -177°; C6 on C7 equatorial; F8 on C7 axial; C11 on C10 axial; N12 on C10 equatorial; C4 on C18 equatorial, 0.53
4: C1-C2-O3-C4 -166°; C2-O3-C4-C5 -50°; C9-C10-N12-C13 -61°; C10-N12-C13-C14 -177°; C6 on C7 equatorial; F8 on C7 axial; C11 on C10 axial; N12 on C10 equatorial; C4 on C18 equatorial, 1.83
5: C1-C2-O3-C4 -71°; C2-O3-C4-C5 94°; C9-C10-N12-C13 59°; C10-N12-C13-C14 178°; C6 on C7 equatorial; F8 on C7 axial; C11 on C10 axial; N12 on C10 equatorial; C4 on C18 equatorial, 1.98